**Enthalpies of isomers of C9H19NO2, calculated (gas phase, 298.15 K, ±0.2 kcal/mol)**

| isomer | ΔH relative to the lowest isomer listed (kcal/mol) |
| --- | --- |
| CO[C@@H]1CC[C@H](CO)C[C@@H]1CN | 0.0 |
| CO[C@@H]1CC[C@@H](CO)C[C@H]1CN | 0.0 |
| CO[C@@H]1CC[C@H](CO)C[C@H]1CN | 1.6 |
| CO[C@@H]1CC[C@@H](CO)C[C@@H]1CN | 1.7 |